Dissociation curves of N,N-dimethylformamide (CN(C)C=O) and hydrogen cyanide (C#N), O···H (computed, gas phase, molecules kept rigid in the shapes that they have in contact, zero with the same shapes far apart, ±0.4 kJ/mol)

| distance (Å) | energy (kJ/mol) |
| --- | --- |
| 1.54 | -14.6 |
| 1.74 | -29.5 |
| 1.94 | -32.8 |
| 2.14 | -31.1 |
| 2.34 | -27.6 |
| 2.64 | -22.0 |
| 2.94 | -17.3 |
| 3.44 | -11.7 |
| 3.94 | -8.3 |
| 4.94 | -4.6 |
| 5.94 | -2.8 |
| 7.94 | -1.4 |